Enthalpies of isomers, calculated (isolated molecules, 298.15 K)

C5H6N2 (±0.007 eV)

isomer: relative enthalpy (eV)
C=C[C@H]1N[C@@H]1C#N: 0.000
C=C[C@H]1N[C@H]1C#N: 0.033

C11H17N3O3 (±0.012 eV)

O=C(Cc1nnno1)[C@@H]1CC[C@@H](CCO)CC1: 0.000
O=C(Cc1nnno1)[C@@H]1CC[C@H](CCO)CC1: 0.010

C16H31BrN2 (±0.013 eV)

CN[C@]1(N)[C@H]2[C@@H]1C[C@@](C)(C(C)(C)CBr)[C@@H]2C(C)(C)C: 0.000
CN[C@]1(N)[C@H]2[C@@H](C(C)(C)C)[C@@](C)(C(C)(C)CBr)C[C@H]21: 0.492
CN[C@]1(N)[C@H]2[C@@H]1C[C@@](C)(C(C)(C)CBr)[C@H]2C(C)(C)C: 0.540

C9H11ClN2O (±0.01 eV)

CO/C(Cc1ccncc1)=N/CCl: 0.000
CO/C(Cc1ccncc1)=N\CCl: 0.184

C11H9N3O2 (±0.011 eV)

N#Cc1ccc(/C=N/C(=O)CC(N)=O)cc1: 0.000
N#Cc1ccc(/C=N\C(=O)CC(N)=O)cc1: 0.137

C4H6FN (±0.013 eV)

N/C=C/C=C\F: 0.000
C=C/C=N/CF: 0.038
N=C/C=C/CF: 0.056
NCC=C=CF: 1.099

C10H14N2O5 (±0.03 eV)

COC(=O)c1ncc([C@H](C)NO)cc1OCO: 0.000
COC(=O)[C@]1(NC(C)=O)[C@H]([N+](=O)[O-])C[C@H]2C[C@H]21: 0.626
CC(C)(C/C=N/O)c1occc1OC[N+](=O)[O-]: 3.372

C12H13ClO (±0.01 eV)

COc1ccc(/C=C/[C@H]2C[C@@H]2Cl)cc1: 0.000
COc1ccc(/C=C/[C@H]2C[C@H]2Cl)cc1: 0.012
COc1ccc(/C=C\[C@H]2C[C@@H]2Cl)cc1: 0.034
COc1ccc(/C=C\[C@H]2C[C@H]2Cl)cc1: 0.088